**Electron affinities of radicals, computed (gas phase, 298.15 K, ±0.5 kcal/mol)**

{"radical": "[NH]C(=S)NOC(F)(F)F", "anion": "[NH-]C(=S)NOC(F)(F)F", "electron_affinity_kcal_per_mol": 78.8}
{"radical": "NC(=S)[N]OC(F)(F)F", "anion": "NC(=S)[N-]OC(F)(F)F", "electron_affinity_kcal_per_mol": 72.7}
{"radical": "C=C(C)[CH]C(=O)C=[N+]=[N-]", "anion": "C=C(C)[CH-]C(=O)C=[N+]=[N-]", "electron_affinity_kcal_per_mol": 46.0}
{"radical": "CC#C[N]C(C)=O", "anion": "CC#C[N-]C(C)=O", "electron_affinity_kcal_per_mol": 60.1}
{"radical": "[CH2]C(=O)NC#CC", "anion": "[CH2-]C(=O)NC#CC", "electron_affinity_kcal_per_mol": 43.3}
{"radical": "NCC[N]C(=O)C(N)O", "anion": "NCC[N-]C(=O)C(N)O", "electron_affinity_kcal_per_mol": 76.6}
{"radical": "NCCNC(=O)[C](N)O", "anion": "NCCNC(=O)[C-](N)O", "electron_affinity_kcal_per_mol": 22.6}
{"radical": "[NH]C(O)C(=O)NCCN", "anion": "[NH-]C(O)C(=O)NCCN", "electron_affinity_kcal_per_mol": 45.9}
{"radical": "NCCNC(=O)C(N)[O]", "anion": "NCCNC(=O)C(N)[O-]", "electron_affinity_kcal_per_mol": 63.3}
{"radical": "C=CCC([O])(C#N)SC", "anion": "C=CCC([O-])(C#N)SC", "electron_affinity_kcal_per_mol": 77.1}
{"radical": "[CH2]C(=O)OCC=CC#N", "anion": "[CH2-]C(=O)OCC=CC#N", "electron_affinity_kcal_per_mol": 51.4}
{"radical": "C=CC1CCCC([NH])N1", "anion": "C=CC1CCCC([NH-])N1", "electron_affinity_kcal_per_mol": 26.6}
{"radical": "C=CC1CCCC(N)[N]1", "anion": "C=CC1CCCC(N)[N-]1", "electron_affinity_kcal_per_mol": 27.9}